**Enthalpies of isomers, computed (isolated molecules, 298.15 K)**

**C9H11NO (±0.2 kcal/mol)**

isomer: ΔH relative to the lowest isomer listed (kcal/mol)
OCC/C=C\c1ccncc1: 1.7
OCC/C=C/c1ccncc1: 0.0

**C6H11BrFNO (±0.2 kcal/mol)**

FCO[C@H]1CCCN[C@@H]1Br: 4.2
FCO[C@H]1CCCN[C@H]1Br: 0.0

**C14H28N4O2S (±0.3 kcal/mol)**

N[C@]1(CC[C@@H]2NCC[C@H]3OCSC[C@@H]32)CC[C@H](NO)CN1: 6.9
N[C@]1(CC[C@@H]2NCC[C@H]3OCSC[C@H]32)CC[C@H](NO)CN1: 0.0

**C11H14O (±0.2 kcal/mol)**

c1coc([C@H]2CC[C@@H]2C2CC2)c1: 0.0
c1coc([C@H]2CC[C@H]2C2CC2)c1: 1.6

**C8H9BClN3O4 (±0.3 kcal/mol)**

C#CC[C@H](C)OB(O)/C(=N\O)c1nnoc1Cl: 0.9
C#CC[C@H](C)OB(O)/C(=N/O)c1nnoc1Cl: 0.0

**C5H8F2O2 (±0.4 kcal/mol)**

O=C(CCO)CC(F)F: 0.0
CC1(C(F)F)OCCO1: 8.8